# Electron affinities of radicals (computed, gas phase, 298.15 K, from a machine-learned potential, ±2 kJ/mol)

radical	anion	electron affinity (kJ/mol)
O=C[C]1C=COC1	O=C[C-]1C=COC1	142
O=C(O)[CH]C1C=COC1	O=C(O)[CH-]C1C=COC1	190
[O]C(=O)CC1C=COC1	O=C([O-])CC1C=COC1	347